## Computed bonds broken and formed (gas phase, 298.15 K, bond dissociation enthalpies in kJ/mol, ±2 kJ/mol)

CC(CCO)C(F)(F)F + [H][H] (hydrogen) -> F (hydrogen fluoride) + CC(CCO)C(F)F
Broken: F-C in CC(CCO)C(F)(F)F 535.7, H-H in [H][H] (hydrogen) 435.4
Formed: F-H in F (hydrogen fluoride) 570.3, C-H in CC(CCO)C(F)F 424.4
ΔH = 971.1 - 994.7 = -23.6 kJ/mol